Proton affinities, calculated (gas phase, 298.15 K, ±0.02 eV)

NC(=O)C=O:

ion formed	atom	proton affinity (eV)
NC(=[OH+])C=O	O	8.410
NC(=O)C=[OH+]	O	7.743

Sc1coc(C2CC2)n1:

ion formed	atom	proton affinity (eV)
Sc1coc(C2CC2)[nH+]1	N	9.450
[SH2+]c1coc(C2CC2)n1	S	8.137

COC(=O)C=CC(C)C:

ion formed	atom	proton affinity (eV)
COC(=[OH+])C=CC(C)C	O	8.863
C[OH+]C(=O)C=CC(C)C	O	7.992

NC(CS)CBr:

ion formed	atom	proton affinity (eV)
[NH3+]C(CS)CBr	N	9.419